Calculated geometry (isolated molecules, Å, at the energy minimum)

26
C10H12N2O2
O 2.9427 -1.3599 1.4520
H 0.3713 1.0711 -3.7129
H -2.4807 0.8146 -0.2643
C -0.3950 0.4001 -0.4129
H 1.2513 -0.0137 -2.6392
O -2.3128 -1.7544 3.0803
H 1.7979 2.0041 -1.1032
C -2.7825 -0.9230 2.1403
C -0.1778 1.2699 -1.6281
C 0.6350 -1.1275 1.2164
H -3.8303 -0.6908 2.2059
H -0.4297 -0.3574 -3.0453
N -0.9580 -1.9772 2.8855
C -0.6565 -1.2590 1.8199
C 0.2784 0.4412 -2.8282
H 1.5929 -1.9611 2.7601
H 3.3885 -2.0872 1.0112
C -1.6335 0.2836 0.1464
H 0.9137 3.0416 -2.2187
C 0.7379 -0.3064 0.1346
C -1.7768 -0.5561 1.2903
H 1.7090 -0.1777 -0.3196
N 1.6681 -1.9023 1.7513
H 0.4799 3.0097 -0.5048
H -1.1435 1.7184 -1.8733
C 0.8106 2.3994 -1.3439

Structure: CC(C)c1cc(NO)c2nocc2c1

37
C14H18BrN3O
H 0.2856 1.0245 -2.5585
H -1.1785 -5.3878 1.5355
C 0.0900 -0.1746 1.8009
Br 2.2709 -3.3485 4.1951
H 1.7644 -0.8137 -3.2653
H 0.6543 -0.8921 3.6245
O 0.3785 -4.7016 2.7101
C 0.2862 0.1035 -1.9785
H -0.7428 -1.0132 -3.5215
C 0.1314 -0.5094 0.4502
C -0.7181 -4.5004 1.9271
H -1.1721 3.6611 -2.5558
H -0.8614 -1.7375 -1.9202
H -1.5699 1.9998 -2.1074
C -0.8558 -0.7895 -2.4606
N 0.0517 2.1453 1.2066
C 0.8064 -3.4659 3.0723
C 0.0527 1.8181 -0.0853
C -1.2677 2.9691 -1.7201
H 0.4873 4.8612 -1.3344
C -1.0009 -3.1824 1.8125
H 2.4546 0.0675 -1.8969
C 0.0028 -2.4892 2.5747
C 0.0742 1.1785 2.1207
C 0.4021 4.1682 -0.4982
H -1.8190 -2.7421 1.2706
H -2.0586 3.3353 -1.0522
C 1.6352 -0.5788 -2.2085
H 0.0722 1.4911 3.1592
N 0.0725 -1.1265 2.8361
C 0.1254 0.4821 -0.5226
H 1.3646 4.0889 -0.0011
H 1.7067 -1.5109 -1.6464
H -1.8266 -0.3166 -2.3113
H 0.2093 -1.5479 0.1564
N 0.0137 2.8713 -1.0299
H -0.3210 4.5631 0.2224

Structure: CC(C)c1cc(Nc2ccoc2Br)cnc1N(C)C